A relaxed molecule: computed positions (Å); atoms in the order of the SMILES, hydrogens last

atom x y z
C1 3.081 -3.026 -3.506
C2 2.530 -3.184 -2.446
C3 1.864 -3.344 -1.151
C4 1.291 -2.050 -0.639
C5 -0.012 -1.930 -0.380
O6 -0.669 -0.841 0.084
C7 0.120 0.329 0.312
Si8 -1.031 1.699 0.913
C9 -1.844 1.144 2.496
C10 0.019 3.215 1.206
C11 -2.308 2.020 -0.405
H12 3.563 -2.892 -4.443
H13 2.588 -3.745 -0.440
H14 1.072 -4.088 -1.246
H15 1.976 -1.227 -0.500
H16 -0.699 -2.752 -0.533
H17 0.628 0.617 -0.616
H18 0.900 0.109 1.050
H19 -2.527 1.905 2.876
H20 -2.416 0.230 2.332
H21 -1.104 0.941 3.271
H22 0.519 3.535 0.291
H23 -0.596 4.047 1.555
H24 0.784 3.029 1.961
H25 -1.840 2.330 -1.339
H26 -2.887 1.118 -0.604
H27 -3.001 2.807 -0.101

Bonds of each atom but hydrogen, with their lengths:
C1: C2 1.205, H12 1.062
C2: C1 1.205, C3 1.465
C3: C2 1.465, C4 1.505, H13 1.091, H14 1.091
C4: C3 1.505, C5 1.334, H15 1.080
C5: C4 1.334, O6 1.354, H16 1.082
O6: C5 1.354, C7 1.429
C7: O6 1.429, Si8 1.888, H17 1.096, H18 1.096
Si8: C7 1.888, C9 1.864, C10 1.867, C11 1.863
C9: Si8 1.864, H19 1.091, H20 1.091, H21 1.091
C10: Si8 1.867, H22 1.091, H23 1.092, H24 1.091
C11: Si8 1.863, H25 1.090, H26 1.090, H27 1.092

Double bond: C4=C5
Triple bond: C1#C2

SMILES: C#CC/C=C/OC[Si](C)(C)C